Computed bond lengths and angles (isolated molecules, atoms numbered as in the SMILES, hydrogens last):

CN(C)C[C@H](Br)C(F)F:

bond	length (Å)
C1-N2	1.454
N2-C3	1.454
N2-C4	1.455
C4-C5	1.521
C5-Br6	1.937
C5-C7	1.512
C7-F8	1.355
C7-F9	1.354
C1-H10	1.088
C1-H11	1.100
C1-H12	1.088
C3-H13	1.100
C3-H14	1.088
C3-H15	1.088
C4-H16	1.099
C4-H17	1.090
C5-H18	1.087
C7-H19	1.088

angle	value (degrees)
C1-N2-C3	109.8
C1-N2-C4	110.3
C3-N2-C4	111.5
N2-C4-C5	111.2
C4-C5-Br6	109.0
C4-C5-C7	111.6
Br6-C5-C7	110.5
C5-C7-F8	110.9
C5-C7-F9	110.7
F8-C7-F9	107.6

CN(C)C[C@H](Br)P(C)C:

bond	length (Å)
C1-N2	1.452
N2-C3	1.452
N2-C4	1.452
C4-C5	1.527
C5-Br6	1.971
C5-P7	1.850
P7-C8	1.833
P7-C9	1.831
C1-H10	1.088
C1-H11	1.088
C1-H12	1.101
C3-H13	1.088
C3-H14	1.101
C3-H15	1.089
C4-H16	1.103
C4-H17	1.091
C5-H18	1.088
C8-H19	1.090
C8-H20	1.089
C8-H21	1.090
C9-H22	1.090
C9-H23	1.089
C9-H24	1.091

angle	value (degrees)
C1-N2-C3	110.3
C1-N2-C4	111.7
C3-N2-C4	109.7
N2-C4-C5	112.5
C4-C5-Br6	105.8
C4-C5-P7	112.4
Br6-C5-P7	116.3
C5-P7-C8	101.0
C5-P7-C9	100.6
C8-P7-C9	100.3

CN(C)C[C@H](Br)S(C)(=O)=O:

bond	length (Å)
C1-N2	1.455
N2-C3	1.457
N2-C4	1.456
C4-C5	1.521
C5-Br6	1.936
C5-S7	1.807
S7-C8	1.761
S7=O9	1.437
S7=O10	1.431
C1-H11	1.087
C1-H12	1.089
C1-H13	1.100
C3-H14	1.088
C3-H15	1.089
C3-H16	1.099
C4-H17	1.095
C4-H18	1.091
C5-H19	1.090
C8-H20	1.086
C8-H21	1.088
C8-H22	1.084

angle	value (degrees)
C1-N2-C3	110.5
C1-N2-C4	112.2
C3-N2-C4	111.5
N2-C4-C5	114.1
C4-C5-Br6	113.5
C4-C5-S7	113.7
Br6-C5-S7	110.6
C5-S7-C8	107.0
C5-S7-O9	104.9
C5-S7-O10	107.1
C8-S7-O9	108.4
C8-S7-O10	108.7
O9-S7-O10	119.9

COC(=O)[C@H](Br)CC(C)(C)C:

bond	length (Å)
C1-O2	1.434
O2-C3	1.338
C3=O4	1.202
C3-C5	1.513
C5-Br6	1.959
C5-C7	1.516
C7-C8	1.540
C8-C9	1.528
C8-C10	1.528
C8-C11	1.528
C1-H12	1.087
C1-H13	1.087
C1-H14	1.083
C5-H15	1.084
C7-H16	1.091
C7-H17	1.091
C9-H18	1.091
C9-H19	1.091
C9-H20	1.091
C10-H21	1.091
C10-H22	1.091
C10-H23	1.091
C11-H24	1.092
C11-H25	1.090
C11-H26	1.091

angle	value (degrees)
C1-O2-C3	114.2
O2-C3-O4	124.3
O2-C3-C5	110.9
O4-C3-C5	124.8
C3-C5-Br6	104.7
C3-C5-C7	113.5
Br6-C5-C7	110.1
C5-C7-C8	114.9
C7-C8-C9	110.5
C7-C8-C10	107.0
C7-C8-C11	112.1
C9-C8-C10	108.9
C9-C8-C11	109.4
C10-C8-C11	108.9

COC(=O)[C@H](Br)CC(F)F:

bond	length (Å)
C1-O2	1.435
O2-C3	1.333
C3=O4	1.203
C3-C5	1.512
C5-Br6	1.957
C5-C7	1.512
C7-C8	1.504
C8-F9	1.363
C8-F10	1.357
C1-H11	1.083
C1-H12	1.086
C1-H13	1.086
C5-H14	1.085
C7-H15	1.092
C7-H16	1.088
C8-H17	1.088

angle	value (degrees)
C1-O2-C3	114.4
O2-C3-O4	124.8
O2-C3-C5	111.1
O4-C3-C5	124.1
C3-C5-Br6	106.1
C3-C5-C7	111.4
Br6-C5-C7	111.0
C5-C7-C8	112.9
C7-C8-F9	109.8
C7-C8-F10	109.2
F9-C8-F10	107.1

COC(=O)[C@H](Br)CC(N)=O:

bond	length (Å)
C1-O2	1.433
O2-C3	1.331
C3=O4	1.204
C3-C5	1.512
C5-Br6	1.951
C5-C7	1.510
C7-C8	1.518
C8-N9	1.357
C8=O10	1.216
C1-H11	1.086
C1-H12	1.083
C1-H13	1.087
C5-H14	1.083
C7-H15	1.089
C7-H16	1.090
N9-H17	1.002
N9-H18	1.004

angle	value (degrees)
C1-O2-C3	114.4
O2-C3-O4	124.9
O2-C3-C5	111.3
O4-C3-C5	123.8
C3-C5-Br6	107.0
C3-C5-C7	111.5
Br6-C5-C7	109.6
C5-C7-C8	109.5
C7-C8-N9	115.1
C7-C8-O10	122.0
N9-C8-O10	122.9